## Computed vibrations of O=C(NCBr)OCc1ccccc1, C9H10BrNO2 (isolated molecules, harmonic)

Frequencies (harmonic, cm-1): 8, 21, 47, 63, 94, 167, 210, 261, 318, 357, 384, 408, 484, 546, 589, 594, 613, 628, 674, 707, 766, 792, 838, 857, 866, 921, 938, 988, 1007, 1010, 1020, 1049, 1068, 1109, 1170, 1174, 1199, 1238, 1247, 1285, 1291, 1340, 1360, 1370, 1418, 1486, 1492, 1500, 1502, 1535, 1637, 1657, 1808, 3091, 3144, 3151, 3176, 3184, 3192, 3201, 3209, 3227, 3630
Zero-point energy: 474 kJ/mol
Entropy at 298.15 K (vibrations below 60 cm^-1 counted as 60): 470.8 J/(mol K)
Rotational constants (GHz): 0.833, 0.398, 0.308